Computed tautomeric equilibria (isolated molecules, 298.15 K, from a machine-learned potential, ±2 kJ/mol)

tautomer A	tautomer B	ΔH (A to B) (kJ/mol)	ΔG (A to B) (kJ/mol)	B at equilibrium (%)
CC(=O)CNC(=O)NCCN	CC(O)=CNC(=O)NCCN	34.7	38.8	<1
CC(=O)CNC(=O)NCCN	CC(=O)CN=C(O)NCCN	64.3	70.2	<1
CC(=O)CNC(=O)NCCN	CC(O)=CN=C(O)NCCN	92.4	101.3	<1
CC(=O)CNC(=O)NCCN	C=C(O)CNC(=O)NCCN	46.2	52.2	<1
CC(=O)CNC(=O)NCN(C)C	C=C(O)CNC(O)=NCN(C)C	107.6	114.1	<1
CC(=O)CNC(=O)NCN(C)C	C=C(O)CN=C(O)NCN(C)C	111.8	118.7	<1
CC(=O)CNC(=O)NCN(C)C	CC(=O)CNC(O)=NCN(C)C	52.8	54.9	<1
CC(=O)CNC(=O)NCN(C)C	CC(O)=CN=C(O)NCN(C)C	101.2	106.5	<1